Conformers, calculated (gas phase, atoms numbered as in the SMILES, hydrogens last, from a machine-learned potential, ±0.4 kJ/mol):

Cc1ccc([C@@H]2CC[C@@H](CC#N)C2=O)cc1

| conformer | shape | ΔE (kJ/mol) |
| --- | --- | --- |
| 1 | C4-C5-C6-C7 -177°; C8-C9-C10-C11 53° | 0.0 |
| 2 | C4-C5-C6-C7 1°; C8-C9-C10-C11 -64° | 0.3 |
| 3 | C4-C5-C6-C7 -2°; C8-C9-C10-C11 50° | 4.0 |
| 4 | C4-C5-C6-C7 -4°; C8-C9-C10-C11 -67° | 5.5 |
| 5 | C4-C5-C6-C7 118°; C8-C9-C10-C11 48° | 7.0 |

COC[C@@H](N=O)[S@@](C)=O

| conformer | shape | ΔE (kJ/mol) |
| --- | --- | --- |
| 1 | C1-O2-C3-C4 -179°; O2-C3-C4-N5 80°; C3-C4-N5-O6 -149°; C3-C4-S7-C8 -64° | 0.0 |
| 2 | C1-O2-C3-C4 -174°; O2-C3-C4-N5 69°; C3-C4-N5-O6 -134°; C3-C4-S7-C8 -161° | 0.1 |
| 3 | C1-O2-C3-C4 -175°; O2-C3-C4-N5 -54°; C3-C4-N5-O6 -152°; C3-C4-S7-C8 -79° | 2.8 |
| 4 | C1-O2-C3-C4 -70°; O2-C3-C4-N5 87°; C3-C4-N5-O6 35°; C3-C4-S7-C8 -177° | 3.3 |
| 5 | C1-O2-C3-C4 -178°; O2-C3-C4-N5 80°; C3-C4-N5-O6 5°; C3-C4-S7-C8 -65° | 4.1 |

18
COC[C@@H](N=O)[S@@](C)=O conformer 1, 0.0 kJ/mol
C 2.54 -1.26 0.81
O 1.61 -1.07 -0.24
C 0.61 -0.15 0.12
C -0.32 -0.04 -1.06
N -1.28 -1.17 -1.07
O -1.63 -1.48 -2.18
S -1.32 1.52 -1.02
C -2.25 1.19 0.49
O -0.37 2.60 -0.70
H 3.28 -1.98 0.46
H 2.05 -1.64 1.70
H 3.04 -0.32 1.05
H 0.07 -0.50 1.00
H 1.04 0.84 0.33
H 0.21 0.01 -2.00
H -2.91 2.04 0.61
H -2.82 0.27 0.38
H -1.56 1.13 1.33

18
COC[C@@H](N=O)[S@@](C)=O conformer 2, 0.1 kJ/mol
C 0.08 2.21 2.34
O -0.07 1.77 1.01
C -0.23 0.38 0.94
C -0.24 0.01 -0.52
N 1.12 0.21 -1.07
O 1.12 0.79 -2.13
S -0.71 -1.77 -0.63
C -0.08 -2.09 -2.28
O 0.11 -2.54 0.32
H 0.96 1.76 2.80
H -0.80 1.96 2.94
H 0.20 3.29 2.31
H -1.18 0.07 1.41
H 0.59 -0.15 1.44
H -0.97 0.57 -1.10
H -0.48 -1.35 -2.97
H 1.01 -2.05 -2.26
H -0.42 -3.08 -2.54

18
COC[C@@H](N=O)[S@@](C)=O conformer 3, 2.8 kJ/mol
C -1.29 -2.08 0.57
O -0.41 -0.98 0.54
C -1.11 0.22 0.35
C -0.15 1.38 0.22
N 0.80 1.48 1.34
O 1.18 2.62 1.53
S 0.83 1.29 -1.36
C 2.06 0.07 -0.89
O -0.08 0.64 -2.34
H -0.69 -2.97 0.71
H -2.01 -1.99 1.39
H -1.84 -2.16 -0.38
H -1.78 0.42 1.20
H -1.71 0.18 -0.56
H -0.69 2.32 0.13
H 2.68 0.48 -0.10
H 2.65 -0.08 -1.79
H 1.57 -0.84 -0.57

18
COC[C@@H](N=O)[S@@](C)=O conformer 4, 3.3 kJ/mol
C 0.77 -2.68 -0.13
O -0.21 -2.13 -0.99
C -0.03 -0.75 -1.22
C -0.34 0.07 0.03
N 0.77 0.27 0.99
O 1.85 0.37 0.45
S -0.84 1.76 -0.53
C -1.07 2.52 1.09
O 0.34 2.38 -1.14
H 0.66 -2.31 0.89
H 1.78 -2.44 -0.48
H 0.62 -3.75 -0.13
H -0.72 -0.48 -2.01
H 0.99 -0.52 -1.55
H -1.19 -0.33 0.57
H -1.42 3.52 0.89
H -0.12 2.54 1.62
H -1.82 1.96 1.65

COC[C@@H](N=O)[S@](C)=O

| conformer | shape | ΔE (kJ/mol) |
| --- | --- | --- |
| 1 | C1-O2-C3-C4 -173°; O2-C3-C4-N5 -64°; C3-C4-N5-O6 132°; C3-C4-S7-C8 160° | 0.0 |
| 2 | C1-O2-C3-C4 177°; O2-C3-C4-N5 160°; C3-C4-N5-O6 14°; C3-C4-S7-C8 78° | 0.2 |
| 3 | C1-O2-C3-C4 80°; O2-C3-C4-N5 70°; C3-C4-N5-O6 -118°; C3-C4-S7-C8 -179° | 2.1 |
| 4 | C1-O2-C3-C4 177°; O2-C3-C4-N5 -73°; C3-C4-N5-O6 -6°; C3-C4-S7-C8 -93° | 2.6 |
| 5 | C1-O2-C3-C4 -172°; O2-C3-C4-N5 -64°; C3-C4-N5-O6 -139°; C3-C4-S7-C8 164° | 3.0 |

18
COC[C@@H](N=O)[S@](C)=O conformer 1, 0.0 kJ/mol
C -1.55 -0.69 -2.48
O -0.93 0.07 -1.47
C 0.28 -0.51 -1.06
C 0.77 0.28 0.13
N 1.06 1.67 -0.33
O 0.58 2.53 0.38
S -0.46 0.14 1.49
C 0.65 0.60 2.82
O -0.66 -1.33 1.62
H -1.78 -1.70 -2.12
H -0.92 -0.77 -3.37
H -2.48 -0.19 -2.74
H 0.13 -1.55 -0.75
H 1.03 -0.47 -1.85
H 1.72 -0.13 0.48
H 1.50 -0.08 2.82
H 0.09 0.49 3.74
H 0.96 1.64 2.69

18
COC[C@@H](N=O)[S@](C)=O conformer 2, 0.2 kJ/mol
C -1.39 0.32 2.04
O -0.41 0.58 1.06
C 0.32 -0.59 0.75
C 1.29 -0.24 -0.35
N 2.45 -1.17 -0.48
O 2.31 -2.20 0.14
S 0.51 -0.34 -2.04
C -0.35 1.24 -1.96
O -0.52 -1.40 -1.96
H -0.93 -0.06 2.96
H -2.11 -0.42 1.69
H -1.90 1.25 2.25
H 0.88 -0.93 1.62
H -0.34 -1.39 0.43
H 1.71 0.76 -0.26
H 0.39 2.04 -1.93
H -0.92 1.30 -2.88
H -0.99 1.26 -1.08

18
COC[C@@H](N=O)[S@](C)=O conformer 3, 2.1 kJ/mol
C -1.80 1.73 -1.22
O -0.49 1.47 -1.68
C 0.42 1.22 -0.65
C 0.32 -0.22 -0.14
N 0.83 -1.12 -1.18
O -0.00 -1.89 -1.60
S 1.38 -0.36 1.35
C 1.07 -2.10 1.64
O 0.65 0.40 2.39
H -1.81 2.57 -0.52
H -2.24 0.86 -0.73
H -2.40 1.98 -2.09
H 1.42 1.37 -1.05
H 0.27 1.89 0.20
H -0.70 -0.49 0.16
H 1.51 -2.69 0.83
H 1.56 -2.34 2.58
H -0.00 -2.27 1.72

18
COC[C@@H](N=O)[S@](C)=O conformer 4, 2.6 kJ/mol
C 1.68 -1.63 1.11
O 0.75 -0.69 0.62
C 0.54 -0.84 -0.76
C -0.52 0.14 -1.20
N -1.92 -0.18 -0.78
O -2.03 -1.25 -0.24
S -0.11 1.87 -0.69
C -0.99 1.91 0.88
O -0.84 2.76 -1.62
H 1.31 -2.65 0.96
H 1.80 -1.45 2.18
H 2.65 -1.52 0.62
H 1.46 -0.65 -1.32
H 0.21 -1.86 -0.98
H -0.56 0.24 -2.28
H -0.75 2.88 1.31
H -0.62 1.11 1.51
H -2.05 1.83 0.69

CC(=O)C[C@@H](C=O)/C=C/c1cccs1

| conformer | shape | ΔE (kJ/mol) |
| --- | --- | --- |
| 1 | C1-C2-C4-C5 -156°; C2-C4-C5-C6 65°; C4-C5-C6-O7 8°; C4-C5-C8-C9 131°; C8-C9-C10-C11 -179° | 0.0 |
| 2 | C1-C2-C4-C5 161°; C2-C4-C5-C6 162°; C4-C5-C6-O7 0°; C4-C5-C8-C9 115°; C8-C9-C10-C11 179° | 3.1 |
| 3 | C1-C2-C4-C5 -159°; C2-C4-C5-C6 65°; C4-C5-C6-O7 11°; C4-C5-C8-C9 128°; C8-C9-C10-C11 -14° | 4.8 |
| 4 | C1-C2-C4-C5 -153°; C2-C4-C5-C6 66°; C4-C5-C6-O7 6°; C4-C5-C8-C9 -98°; C8-C9-C10-C11 7° | 7.8 |
| 5 | C1-C2-C4-C5 172°; C2-C4-C5-C6 -61°; C4-C5-C6-O7 -22°; C4-C5-C8-C9 120°; C8-C9-C10-C11 0° | 8.6 |

CC(=O)C[C@@H](C=O)/C=C\c1cccs1

| conformer | shape | ΔE (kJ/mol) |
| --- | --- | --- |
| 1 | C1-C2-C4-C5 -142°; C2-C4-C5-C6 70°; C4-C5-C6-O7 -5°; C4-C5-C8-C9 88°; C8-C9-C10-C11 -12° | 0.0 |
| 2 | C1-C2-C4-C5 -157°; C2-C4-C5-C6 66°; C4-C5-C6-O7 7°; C4-C5-C8-C9 140°; C8-C9-C10-C11 28° | 1.3 |
| 3 | C1-C2-C4-C5 -162°; C2-C4-C5-C6 65°; C4-C5-C6-O7 10°; C4-C5-C8-C9 137°; C8-C9-C10-C11 32° | 1.4 |
| 4 | C1-C2-C4-C5 163°; C2-C4-C5-C6 163°; C4-C5-C6-O7 0°; C4-C5-C8-C9 136°; C8-C9-C10-C11 -44° | 3.6 |
| 5 | C1-C2-C4-C5 170°; C2-C4-C5-C6 157°; C4-C5-C6-O7 -18°; C4-C5-C8-C9 -93°; C8-C9-C10-C11 33° | 9.0 |

CC(=O)OCC(=O)OCc1ccncc1

| conformer | shape | ΔE (kJ/mol) |
| --- | --- | --- |
| 1 | C1-C2-O4-C5 -175°; C2-O4-C5-C6 72°; O4-C5-C6-O7 8°; C5-C6-O8-C9 -177°; C6-O8-C9-C10 83° | 0.0 |
| 2 | C1-C2-O4-C5 175°; C2-O4-C5-C6 -71°; O4-C5-C6-O7 -10°; C5-C6-O8-C9 179°; C6-O8-C9-C10 -86° | 0.0 |
| 3 | C1-C2-O4-C5 -174°; C2-O4-C5-C6 72°; O4-C5-C6-O7 5°; C5-C6-O8-C9 -178°; C6-O8-C9-C10 82° | 0.1 |
| 4 | C1-C2-O4-C5 -175°; C2-O4-C5-C6 68°; O4-C5-C6-O7 -171°; C5-C6-O8-C9 -175°; C6-O8-C9-C10 155° | 0.2 |
| 5 | C1-C2-O4-C5 -174°; C2-O4-C5-C6 72°; O4-C5-C6-O7 8°; C5-C6-O8-C9 -180°; C6-O8-C9-C10 -176° | 2.6 |